Electron affinities of radicals (calculated, isolated molecules, 298.15 K, ±3 kJ/mol):

radical,anion,electron affinity (kJ/mol)
[CH2]S(=O)(=O)c1cccc(CCCc2ccncn2)c1[Si](C)(C)C,[CH2-]S(=O)(=O)c1cccc(CCCc2ccncn2)c1[Si](C)(C)C,258.9